Calculated conformers (gas phase, atoms numbered as in the SMILES, hydrogens last, from a machine-learned potential, ±0.1 kcal/mol):

O=C(O)c1ccc(O)nn1:

conformer: shape, relative energy (kcal/mol)
1: O1-C2-O3-H11 180°; O1-C2-C4-C5 1°; C6-C7-O8-H14 -180°; hydrogen bond O3-H···N10 2.01 Å, 0.00
2: O1-C2-O3-H11 0°; O1-C2-C4-C5 0°; C6-C7-O8-H14 180°, 3.37
3: O1-C2-O3-H11 0°; O1-C2-C4-C5 -180°; C6-C7-O8-H14 180°, 5.12
4: O1-C2-O3-H11 -180°; O1-C2-C4-C5 0°; C6-C7-O8-H14 0°; hydrogen bond O3-H···N10 2.00 Å, 5.73

14
O=C(O)c1ccc(O)nn1 conformer 1, 0.00 kcal/mol
O 2.549 -1.804 -0.452
C 1.585 -1.714 0.258
O 1.324 -2.567 1.248
C 0.572 -0.621 0.097
C 0.708 0.344 -0.910
C -0.262 1.305 -0.986
C -1.297 1.222 -0.040
O -2.268 2.140 -0.073
N -1.383 0.290 0.894
N -0.433 -0.640 0.956
H 0.495 -2.272 1.663
H 1.554 0.299 -1.579
H -0.262 2.095 -1.720
H -2.881 1.924 0.642

14
O=C(O)c1ccc(O)nn1 conformer 2, 3.37 kcal/mol
O 0.236 -2.934 0.562
C -0.389 -1.973 0.937
O -1.320 -2.022 1.891
C -0.184 -0.612 0.362
C 0.777 -0.454 -0.649
C 0.946 0.799 -1.169
C 0.130 1.801 -0.629
O 0.244 3.050 -1.099
N -0.762 1.602 0.328
N -0.923 0.381 0.832
H -1.359 -2.944 2.174
H 1.344 -1.310 -0.982
H 1.654 1.031 -1.949
H -0.393 3.585 -0.608

14
O=C(O)c1ccc(O)nn1 conformer 3, 5.12 kcal/mol
O 1.560 1.338 -2.423
C 0.520 1.144 -1.864
O -0.661 1.632 -2.310
C 0.333 0.351 -0.611
C -0.932 0.168 -0.032
C -1.004 -0.577 1.115
C 0.208 -1.082 1.594
O 0.209 -1.819 2.712
N 1.381 -0.880 1.011
N 1.447 -0.159 -0.101
H -0.454 2.125 -3.114
H -1.807 0.605 -0.487
H -1.927 -0.776 1.637
H 1.128 -2.070 2.871

14
O=C(O)c1ccc(O)nn1 conformer 4, 5.73 kcal/mol
O 0.469 -1.501 -2.723
C 1.084 -0.825 -1.943
O 2.366 -0.503 -2.105
C 0.461 -0.273 -0.697
C -0.879 -0.520 -0.390
C -1.354 0.028 0.772
C -0.449 0.783 1.538
O -0.803 1.369 2.693
N 0.815 0.988 1.202
N 1.260 0.449 0.072
H 2.617 0.043 -1.339
H -1.484 -1.117 -1.055
H -2.376 -0.107 1.095
H -1.727 1.186 2.879

CSc1ccc([C@H]2CO2)o1:

1: C1-S2-C3-C4 112°; C5-C6-C7-C8 -59°, 0.00
2: C1-S2-C3-C4 0°; C5-C6-C7-C8 -61°, 1.16
3: C1-S2-C3-C4 0°; C5-C6-C7-C8 13°, 1.45

18
CSc1ccc([C@H]2CO2)o1 conformer 1, 0.00 kcal/mol
C 2.304 1.396 2.104
S 1.588 -0.186 2.614
C 0.769 -0.636 1.157
C 0.988 -1.641 0.267
C -0.065 -1.574 -0.698
C -0.840 -0.523 -0.327
C -2.045 0.082 -0.912
C -2.035 0.624 -2.276
O -2.616 -0.649 -1.990
O -0.363 0.058 0.805
H 3.014 1.249 1.295
H 2.820 1.793 2.975
H 1.521 2.087 1.806
H 1.804 -2.340 0.308
H -0.237 -2.212 -1.546
H -2.754 0.489 -0.201
H -1.112 0.586 -2.839
H -2.742 1.398 -2.544

18
CSc1ccc([C@H]2CO2)o1 conformer 2, 1.16 kcal/mol
C 2.868 2.178 -1.055
S 2.695 1.008 0.298
C 1.106 0.422 -0.096
C 0.206 0.690 -1.080
C -0.920 -0.165 -0.825
C -0.616 -0.873 0.287
C -1.345 -1.883 1.066
C -2.624 -1.564 1.712
O -2.575 -2.302 0.489
O 0.625 -0.530 0.750
H 2.106 2.951 -0.994
H 2.813 1.666 -2.013
H 3.850 2.629 -0.943
H 0.324 1.391 -1.885
H -1.827 -0.251 -1.395
H -0.739 -2.675 1.490
H -3.008 -0.557 1.619
H -2.941 -2.133 2.576

18
CSc1ccc([C@H]2CO2)o1 conformer 3, 1.45 kcal/mol
C -1.717 -3.365 0.242
S -0.005 -2.951 -0.114
C -0.158 -1.221 -0.063
C -1.188 -0.361 0.169
C -0.628 0.952 0.055
C 0.688 0.794 -0.229
C 1.808 1.713 -0.438
C 1.700 3.122 -0.073
O 2.465 2.232 0.735
O 0.989 -0.542 -0.310
H -2.375 -2.981 -0.534
H -2.012 -2.978 1.214
H -1.770 -4.450 0.255
H -2.208 -0.620 0.387
H -1.145 1.889 0.168
H 2.500 1.432 -1.223
H 0.785 3.478 0.383
H 2.273 3.855 -0.625

CC(C)(C)N1CC[C@H](S(C)(=O)=O)CC1=O:

1: C1-C2-N5-C6 -99°; C7-C8-S9-C10 -180°, 0.00
2: C1-C2-N5-C6 -121°; C7-C8-S9-C10 -180°, 0.59
3: C1-C2-N5-C6 -115°; C7-C8-S9-C10 -72°, 0.71
4: C1-C2-N5-C6 -100°; C7-C8-S9-C10 67°, 1.15
5: C1-C2-N5-C6 11°; C7-C8-S9-C10 -168°, 1.97